Effects of one substituent, calculated (gas phase, 298.15 K, machine-learned potential, ±0.02 eV):

**Bond dissociation enthalpy**

| substituent | molecule | product | bond dissociation enthalpy (eV) |
| --- | --- | --- | --- |
| methylthio | CCOC(=S)CSC | [CH2]C + CSCC([O])=S | 2.627 |
| 2-thienyl | CCOC(=S)Cc1cccs1 | [CH2]C + [O]C(=S)Cc1cccs1 | 2.749 |
| bromo | CCOC(=S)CBr | [CH2]C + [O]C(=S)CBr | 2.790 |
| H | CCOC(C)=S | [CH2]C + CC([O])=S | 2.808 |
| carbamoyl | CCOC(=S)CC(N)=O | [CH2]C + NC(=O)CC([O])=S | 2.810 |
| silyl | CCOC(=S)C[SiH3] | [CH2]C + [O]C(=S)C[SiH3] | 2.825 |
| 2-hydroxyethyl | CCOC(=S)CCCO | [CH2]C + [O]C(=S)CCCO | 2.846 |
| formyl | CCOC(=S)CC=O | [CH2]C + [O]C(=S)CC=O | 2.869 |
| difluoromethyl | CCOC(=S)CC(F)F | [CH2]C + [O]C(=S)CC(F)F | 2.881 |

| substituent | molecule | product | bond dissociation enthalpy (eV) |
| --- | --- | --- | --- |
| H | CC(=O)NC1C=CC1 | CC(=O)NC1[CH]C=C1 + [H] | 3.945 |
| silyl | CC(=O)NC1C=C([SiH3])C1 | CC(=O)NC1[CH]C([SiH3])=C1 + [H] | 3.992 |
| 4-methylphenyl | CC(=O)NC1C=C(c2ccc(C)cc2)C1 | CC(=O)NC1[CH]C(c2ccc(C)cc2)=C1 + [H] | 3.993 |
| 4-fluorophenyl | CC(=O)NC1C=C(c2ccc(F)cc2)C1 | CC(=O)NC1[CH]C(c2ccc(F)cc2)=C1 + [H] | 3.995 |
| propynyl | CC#CC1=CC(NC(C)=O)C1 | CC#CC1=CC(NC(C)=O)[CH]1 + [H] | 4.005 |
| bromo | CC(=O)NC1C=C(Br)C1 | CC(=O)NC1[CH]C(Br)=C1 + [H] | 4.010 |
| acetyl | CC(=O)NC1C=C(C(C)=O)C1 | CC(=O)NC1[CH]C(C(C)=O)=C1 + [H] | 4.036 |

**Deprotonation enthalpy**

| substituent | molecule | product | deprotonation enthalpy (eV) |
| --- | --- | --- | --- |
| hydroxymethyl | CC(=O)OCC(N)CO | CC(=O)OCC([NH-])CO | 16.321 |
| hydroxy | CC(=O)OCC(N)O | CC(=O)OCC([NH-])O | 16.357 |
| fluoromethyl | CC(=O)OCC(N)CF | CC(=O)OCC([NH-])CF | 16.599 |
| 4-methoxyphenyl | COc1ccc(C(N)COC(C)=O)cc1 | COc1ccc(C([NH-])COC(C)=O)cc1 | 16.635 |
| 4-methylphenyl | CC(=O)OCC(N)c1ccc(C)cc1 | CC(=O)OCC([NH-])c1ccc(C)cc1 | 16.650 |
| isopropenyl | C=C(C)C(N)COC(C)=O | C=C(C)C([NH-])COC(C)=O | 16.668 |
| methoxymethyl | COCC(N)COC(C)=O | COCC([NH-])COC(C)=O | 16.762 |
| allyl | C=CCC(N)COC(C)=O | C=CCC([NH-])COC(C)=O | 16.767 |
| methyl | CC(=O)OCC(C)N | CC(=O)OCC(C)[NH-] | 16.849 |
| H | CC(=O)OCCN | CC(=O)OCC[NH-] | 16.868 |